**Bond strengths of N#CCOC(=O)CCc1ccccc1 (calculated, isolated molecules, 298.15 K, ±2 kJ/mol)**

bond: radicals formed; bond dissociation enthalpy (kJ/mol)
C-C: [CH2]C(=O)OCC#N + benzyl radical ([CH2]c1ccccc1); 314
C-O: [CH2]C#N + [O]C(=O)CCc1ccccc1; 324
C-H: N#CCOC(=O)C[CH]c1ccccc1 + hydrogen atom ([H]); 373
C-H: N#C[CH]OC(=O)CCc1ccccc1 + hydrogen atom ([H]); 381
C-H: N#CCOC(=O)[CH]Cc1ccccc1 + hydrogen atom ([H]); 399
C-C: N#CCO[C]=O + [CH2]Cc1ccccc1; 407
C-O: N#CC[O] + O=[C]CCc1ccccc1; 423
C-C: [CH2]CC(=O)OCC#N + phenyl radical ([c]1ccccc1); 434
C-H: N#CCOC(=O)CCc1c[c]ccc1 + hydrogen atom ([H]); 471
C-H: N#CCOC(=O)CCc1cc[c]cc1 + hydrogen atom ([H]); 472
C-H: N#CCOC(=O)CCc1[c]cccc1 + hydrogen atom ([H]); 473
C-C: [C]#N + [CH2]OC(=O)CCc1ccccc1; 481